Reaction enthalpies from bond strengths (calculated, isolated molecules, 298.15 K, bond dissociation enthalpies in kJ/mol, machine-learned potential, ±2 kJ/mol):

CC(=O)OC=NCc1ccc(Cl)cc1 + hydrogen ([H][H]) → C=NCc1ccc(Cl)cc1 + acetic acid (CC(=O)O)
Broken: C-O in CC(=O)OC=NCc1ccc(Cl)cc1 388, H-H in hydrogen ([H][H]) 435
Formed: C-H in C=NCc1ccc(Cl)cc1 408, O-H in acetic acid (CC(=O)O) 457
ΔH = 823 - 865 = -42 kJ/mol